**Geometry of C=C[C@@H](C[C@H](C=C)[S@@](C)=O)c1ccc(N)cc1, C14H19NOS, computed (gas phase, Å, at the energy minimum)**

Rotational constants (GHz): 0.505, 0.303, 0.254

36
C=C[C@@H](C[C@H](C=C)[S@@](C)=O)c1ccc(N)cc1
C 2.109 1.015 3.190
C 1.266 1.584 2.329
C 0.930 1.107 0.942
C 1.697 -0.167 0.566
C 1.359 -0.747 -0.812
C 1.853 -2.153 -0.931
C 1.074 -3.194 -1.225
S 2.172 0.254 -2.114
C 1.262 -0.426 -3.503
O 1.709 1.661 -1.982
C -0.565 0.910 0.796
C -1.284 0.133 1.704
C -2.644 -0.092 1.539
C -3.328 0.465 0.458
N -4.686 0.194 0.257
C -2.616 1.246 -0.453
C -1.254 1.463 -0.282
H 2.277 1.450 4.165
H 2.658 0.114 2.955
H 0.746 2.488 2.630
H 1.217 1.892 0.242
H 1.468 -0.944 1.300
H 2.774 0.018 0.626
H 0.283 -0.697 -0.995
H 2.909 -2.310 -0.735
H 0.016 -3.065 -1.415
H 1.471 -4.197 -1.270
H 1.458 -1.491 -3.590
H 0.202 -0.228 -3.346
H 1.615 0.100 -4.386
H -0.774 -0.299 2.556
H -3.182 -0.703 2.254
H -5.169 0.905 -0.268
H -5.186 -0.026 1.103
H -3.130 1.683 -1.299
H -0.706 2.055 -1.005